# Bonds broken and formed (calculated, gas phase, 298.15 K, bond dissociation enthalpies in kJ/mol, ±2 kJ/mol)

CC(C)(C)C1CCCCC1=O + Br → CBr + CC(C)C1CCCCC1=O: ΔH 24 kJ/mol
  broken: C-C in CC(C)(C)C1CCCCC1=O 355, Br-H in Br 365
  formed: C-Br in CBr 294, C-H in CC(C)C1CCCCC1=O 402

CC(C)C1CC(Cl)CCC1=O + C → CC(C)C + O=C1CCC(Cl)CC1: ΔH 14 kJ/mol
  broken: C-C in CC(C)C1CC(Cl)CCC1=O 331, C-H in C 438
  formed: C-C in CC(C)C 369, C-H in O=C1CCC(Cl)CC1 386